Calculated vibrations (gas phase, harmonic):

CC(=O)O[C@H]1CC[C@@H](Oc2ccccc2)CC1, C14H18O3

Frequencies (harmonic, cm-1): 25, 43, 50, 55, 72, 101, 122, 185, 213, 231, 238, 306, 332, 346, 391, 420, 435, 457, 489, 513, 556, 594, 610, 624, 638, 688, 704, 764, 791, 830, 833, 840, 869, 899, 914, 940, 956, 978, 980, 996, 1000, 1015, 1043, 1046, 1059, 1072, 1090, 1096, 1110, 1119, 1153, 1170, 1184, 1193, 1224, 1259, 1274, 1288, 1299, 1330, 1337, 1345, 1360, 1371, 1381, 1391, 1398, 1403, 1413, 1424, 1480, 1482, 1488, 1490, 1494, 1496, 1513, 1532, 1635, 1651, 1796, 3002, 3032, 3039, 3052, 3057, 3065, 3095, 3098, 3103, 3108, 3109, 3140, 3181, 3183, 3189, 3204, 3211, 3218
Zero-point energy: 783.7 kJ/mol
Entropy at 298.15 K (vibrations below 60 cm^-1 counted as 60): 530.5 J/(mol K)
Rotational constants (GHz): 1.202, 0.191, 0.191

NC(=O)[C@@H]1C(=O)OC[C@H]1CC(=O)O, C7H9NO5

Frequencies (harmonic, cm-1): 41, 48, 64, 81, 128, 182, 190, 250, 286, 333, 400, 414, 464, 502, 537, 581, 593, 630, 642, 662, 700, 712, 740, 882, 892, 919, 952, 988, 1064, 1095, 1122, 1130, 1150, 1184, 1207, 1215, 1232, 1276, 1284, 1308, 1352, 1376, 1397, 1412, 1443, 1470, 1531, 1629, 1761, 1812, 1822, 3023, 3043, 3052, 3083, 3112, 3179, 3537, 3700, 3772
Zero-point energy: 446.1 kJ/mol
Entropy at 298.15 K (vibrations below 60 cm^-1 counted as 60): 461.2 J/(mol K)
Rotational constants (GHz): 1.360, 0.517, 0.397

C=CCCC(=O)OC(=O)CCCO, C9H14O4

Frequencies (harmonic, cm-1): 17, 38, 52, 71, 77, 113, 124, 147, 181, 227, 274, 305, 324, 365, 421, 456, 505, 510, 534, 594, 644, 672, 690, 765, 846, 861, 889, 893, 948, 959, 977, 994, 1018, 1043, 1056, 1070, 1103, 1117, 1131, 1202, 1212, 1225, 1238, 1268, 1306, 1325, 1362, 1382, 1395, 1407, 1419, 1429, 1459, 1470, 1471, 1480, 1490, 1517, 1697, 1782, 1869, 3036, 3047, 3048, 3056, 3058, 3098, 3104, 3108, 3118, 3126, 3142, 3152, 3242, 3801
Zero-point energy: 589.5 kJ/mol
Entropy at 298.15 K (vibrations below 60 cm^-1 counted as 60): 504.0 J/(mol K)
Rotational constants (GHz): 1.298, 0.438, 0.395

CCCNC(=O)Cc1ccccc1, C11H15NO

Frequencies (harmonic, cm-1): 17, 32, 46, 54, 94, 118, 222, 246, 267, 323, 331, 384, 411, 450, 484, 506, 599, 628, 637, 658, 714, 767, 774, 840, 861, 864, 886, 934, 939, 958, 991, 1008, 1019, 1020, 1050, 1099, 1108, 1138, 1173, 1174, 1199, 1200, 1230, 1273, 1292, 1322, 1324, 1332, 1363, 1384, 1401, 1422, 1470, 1482, 1488, 1493, 1509, 1517, 1533, 1564, 1631, 1654, 1739, 3030, 3043, 3053, 3061, 3084, 3106, 3116, 3117, 3124, 3172, 3172, 3187, 3196, 3208, 3634
Zero-point energy: 633.7 kJ/mol
Entropy at 298.15 K (vibrations below 60 cm^-1 counted as 60): 476.7 J/(mol K)
Rotational constants (GHz): 1.175, 0.517, 0.427

c1cc2n[nH]nc2nc1CN1CC1, C8H9N5

Frequencies (harmonic, cm-1): 20, 58, 111, 171, 232, 314, 326, 357, 418, 449, 481, 562, 621, 634, 679, 720, 772, 779, 809, 831, 840, 853, 905, 957, 990, 995, 1017, 1041, 1058, 1114, 1127, 1145, 1175, 1182, 1189, 1215, 1250, 1269, 1312, 1325, 1348, 1373, 1420, 1430, 1488, 1492, 1498, 1528, 1548, 1599, 1655, 3002, 3062, 3120, 3124, 3205, 3215, 3220, 3226, 3658
Zero-point energy: 457.7 kJ/mol
Entropy at 298.15 K (vibrations below 60 cm^-1 counted as 60): 416.0 J/(mol K)
Rotational constants (GHz): 2.534, 0.432, 0.398

C#C/C=C/[C@@H]1CO1, C6H6O

Frequencies (harmonic, cm-1): 114, 121, 140, 243, 348, 481, 501, 619, 625, 653, 810, 841, 890, 966, 983, 1021, 1079, 1103, 1165, 1176, 1275, 1292, 1320, 1429, 1524, 1684, 2160, 3113, 3134, 3179, 3184, 3214, 3464
Zero-point energy: 262.3 kJ/mol
Entropy at 298.15 K (vibrations below 60 cm^-1 counted as 60): 346.0 J/(mol K)
Rotational constants (GHz): 11.485, 1.216, 1.183